**Conformers (calculated, isolated molecules, atoms numbered as in the SMILES, hydrogens last, ±0.1 kcal/mol)**

CN(C)[C@]1(OC(F)(F)F)C[C@H]1C(N)=O:

{"conformer": "1", "shape": "C1-N2-C4-O5 -56°; N2-C4-O5-C6 -106°; C4-O5-C6-F7 40°; C10-C11-C12-N13 -178°; C11-C12-N13-H24 -171°", "energy_above_the_lowest_kcal_per_mol": 0.00}
{"conformer": "2", "shape": "C1-N2-C4-O5 56°; N2-C4-O5-C6 69°; C4-O5-C6-F7 -85°; C10-C11-C12-N13 -164°; C11-C12-N13-H24 -17°", "energy_above_the_lowest_kcal_per_mol": 0.21}
{"conformer": "3", "shape": "C1-N2-C4-O5 73°; N2-C4-O5-C6 -103°; C4-O5-C6-F7 -84°; C10-C11-C12-N13 13°; C11-C12-N13-H24 20°", "energy_above_the_lowest_kcal_per_mol": 0.37}
{"conformer": "4", "shape": "C1-N2-C4-O5 150°; N2-C4-O5-C6 -58°; C4-O5-C6-F7 -35°; C10-C11-C12-N13 44°; C11-C12-N13-H24 25°; hydrogen bond N13-H···O5 2.07 Å", "energy_above_the_lowest_kcal_per_mol": 2.01}

CN(C)[C@]1(OC(F)(F)F)CCN[C@H](CCN)C1:

{"conformer": "1", "shape": "C1-N2-C4-O5 86°; N2-C4-O5-C6 -57°; C4-O5-C6-F7 -169°; N12-C13-C14-C15 -61°; C13-C14-C15-N16 71°; N2 on C4 equatorial; O5 on C4 axial; C14 on C13 equatorial; hydrogen bond N16-H···N12 2.27 Å", "energy_above_the_lowest_kcal_per_mol": 0.00}
{"conformer": "2", "shape": "C1-N2-C4-O5 53°; N2-C4-O5-C6 61°; C4-O5-C6-F7 172°; N12-C13-C14-C15 65°; C13-C14-C15-N16 177°; N2 on C4 equatorial; O5 on C4 axial; C14 on C13 equatorial", "energy_above_the_lowest_kcal_per_mol": 0.53}
{"conformer": "3", "shape": "C1-N2-C4-O5 83°; N2-C4-O5-C6 -53°; C4-O5-C6-F7 -47°; N12-C13-C14-C15 178°; C13-C14-C15-N16 -59°; N2 on C4 equatorial; O5 on C4 axial; C14 on C13 equatorial", "energy_above_the_lowest_kcal_per_mol": 0.69}
{"conformer": "4", "shape": "C1-N2-C4-O5 -84°; N2-C4-O5-C6 56°; C4-O5-C6-F7 167°; N12-C13-C14-C15 -65°; C13-C14-C15-N16 68°; N2 on C4 equatorial; O5 on C4 axial; C14 on C13 equatorial", "energy_above_the_lowest_kcal_per_mol": 0.86}
{"conformer": "5", "shape": "C1-N2-C4-O5 -71°; N2-C4-O5-C6 -46°; C4-O5-C6-F7 -42°; N12-C13-C14-C15 51°; C13-C14-C15-N16 -92°; N2 on C4 equatorial; O5 on C4 axial; C14 on C13 equatorial", "energy_above_the_lowest_kcal_per_mol": 2.23}

CN(C)[C@]1(OC(F)(F)F)CCN[C@@H](CCN)C1:

{"conformer": "1", "shape": "C1-N2-C4-O5 -63°; N2-C4-O5-C6 -71°; C4-O5-C6-F7 40°; N12-C13-C14-C15 -69°; C13-C14-C15-N16 69°; N2 on C4 equatorial; O5 on C4 axial; C14 on C13 axial; hydrogen bond N12-H···N16 2.24 Å", "energy_above_the_lowest_kcal_per_mol": 0.00}
{"conformer": "2", "shape": "C1-N2-C4-O5 -167°; N2-C4-O5-C6 52°; C4-O5-C6-F7 158°; N12-C13-C14-C15 -51°; C13-C14-C15-N16 -51°", "energy_above_the_lowest_kcal_per_mol": 1.79}
{"conformer": "3", "shape": "C1-N2-C4-O5 163°; N2-C4-O5-C6 -49°; C4-O5-C6-F7 -41°; N12-C13-C14-C15 -176°; C13-C14-C15-N16 176°", "energy_above_the_lowest_kcal_per_mol": 1.97}
{"conformer": "4", "shape": "C1-N2-C4-O5 -70°; N2-C4-O5-C6 162°; C4-O5-C6-F7 47°; N12-C13-C14-C15 -56°; C13-C14-C15-N16 -56°", "energy_above_the_lowest_kcal_per_mol": 2.55}
{"conformer": "5", "shape": "C1-N2-C4-O5 -70°; N2-C4-O5-C6 163°; C4-O5-C6-F7 166°; N12-C13-C14-C15 -61°; C13-C14-C15-N16 -180°", "energy_above_the_lowest_kcal_per_mol": 2.87}

CN(C)[C@]1(OC(F)(F)F)COCO[C@@H]1S(=O)(=O)CC(C)(C)C:

{"conformer": "1", "shape": "C1-N2-C4-O5 80°; N2-C4-O5-C6 -143°; C4-O5-C6-F7 54°; O13-C14-S15-O16 158°; C14-S15-C18-C19 -164°; N2 on C4 equatorial; O5 on C4 axial; S15 on C14 axial", "energy_above_the_lowest_kcal_per_mol": 0.00}
{"conformer": "2", "shape": "C1-N2-C4-O5 71°; N2-C4-O5-C6 108°; C4-O5-C6-F7 -167°; O13-C14-S15-O16 158°; C14-S15-C18-C19 -166°; N2 on C4 equatorial; O5 on C4 axial; S15 on C14 axial", "energy_above_the_lowest_kcal_per_mol": 0.03}
{"conformer": "3", "shape": "C1-N2-C4-O5 153°; N2-C4-O5-C6 -50°; C4-O5-C6-F7 -42°; O13-C14-S15-O16 164°; C14-S15-C18-C19 -168°; N2 on C4 equatorial; O5 on C4 axial; S15 on C14 axial", "energy_above_the_lowest_kcal_per_mol": 0.10}
{"conformer": "4", "shape": "C1-N2-C4-O5 74°; N2-C4-O5-C6 134°; C4-O5-C6-F7 70°; O13-C14-S15-O16 -73°; C14-S15-C18-C19 177°; N2 on C4 equatorial; O5 on C4 axial; S15 on C14 axial", "energy_above_the_lowest_kcal_per_mol": 0.27}
{"conformer": "5", "shape": "C1-N2-C4-O5 87°; N2-C4-O5-C6 -136°; C4-O5-C6-F7 49°; O13-C14-S15-O16 -92°; C14-S15-C18-C19 178°; N2 on C4 equatorial; O5 on C4 axial; S15 on C14 axial", "energy_above_the_lowest_kcal_per_mol": 2.95}

CN(C)C1(O[C@H](O)c2ccccc2)CCNCC1:

{"conformer": "1", "shape": "C1-N2-C4-O5 -65°; N2-C4-O5-C6 -95°; C4-O5-C6-O7 -88°; O5-C6-O7-H26 -68°; O5-C6-C8-C9 174°; N2 on C4 axial; O5 on C4 equatorial", "energy_above_the_lowest_kcal_per_mol": 0.00}
{"conformer": "2", "shape": "C1-N2-C4-O5 150°; N2-C4-O5-C6 -57°; C4-O5-C6-O7 -86°; O5-C6-O7-H26 -70°; O5-C6-C8-C9 174°; N2 on C4 axial; O5 on C4 equatorial", "energy_above_the_lowest_kcal_per_mol": 1.99}
{"conformer": "3", "shape": "C1-N2-C4-O5 -61°; N2-C4-O5-C6 -169°; C4-O5-C6-O7 -149°; O5-C6-O7-H26 47°; O5-C6-C8-C9 42°; N2 on C4 axial; O5 on C4 equatorial", "energy_above_the_lowest_kcal_per_mol": 2.25}
{"conformer": "4", "shape": "C1-N2-C4-O5 -65°; N2-C4-O5-C6 -55°; C4-O5-C6-O7 -90°; O5-C6-O7-H26 -76°; O5-C6-C8-C9 177°", "energy_above_the_lowest_kcal_per_mol": 2.67}
{"conformer": "5", "shape": "C1-N2-C4-O5 -57°; N2-C4-O5-C6 -86°; C4-O5-C6-O7 -90°; O5-C6-O7-H26 71°; O5-C6-C8-C9 -72°; N2 on C4 axial; O5 on C4 equatorial", "energy_above_the_lowest_kcal_per_mol": 3.54}

CN(C)[C@]1(P(C)C)CC[C@H]2[C@H](CSC[C@H]2NO)C1:

{"conformer": "1", "shape": "C1-N2-C4-P5 -58°; N2-C4-P5-C6 94°; C14-C15-N16-O17 175°; C15-N16-O17-H43 124°; N2 on C4 axial; P5 on C4 equatorial; C15 on C10 equatorial; C12 on C11 axial; C9 on C10 axial; C18 on C11 equatorial; N16 on C15 equatorial", "energy_above_the_lowest_kcal_per_mol": 0.00}
{"conformer": "2", "shape": "C1-N2-C4-P5 138°; N2-C4-P5-C6 -175°; C14-C15-N16-O17 175°; C15-N16-O17-H43 124°; N2 on C4 axial; P5 on C4 equatorial; C15 on C10 equatorial; C12 on C11 axial; C9 on C10 axial; C18 on C11 equatorial; N16 on C15 equatorial", "energy_above_the_lowest_kcal_per_mol": 4.62}
{"conformer": "3", "shape": "C1-N2-C4-P5 124°; N2-C4-P5-C6 -52°; C14-C15-N16-O17 -74°; C15-N16-O17-H43 128°; N2 on C4 axial; P5 on C4 equatorial; C15 on C10 equatorial; C12 on C11 axial; C9 on C10 axial; C18 on C11 equatorial; N16 on C15 equatorial", "energy_above_the_lowest_kcal_per_mol": 5.59}
{"conformer": "4", "shape": "C1-N2-C4-P5 -89°; N2-C4-P5-C6 -52°; C14-C15-N16-O17 42°; C15-N16-O17-H43 132°; N2 on C4 axial; P5 on C4 equatorial; C15 on C10 equatorial; C12 on C11 axial; C9 on C10 axial; C18 on C11 equatorial; N16 on C15 equatorial", "energy_above_the_lowest_kcal_per_mol": 7.80}
{"conformer": "5", "shape": "C1-N2-C4-P5 -71°; N2-C4-P5-C6 -178°; C14-C15-N16-O17 40°; C15-N16-O17-H43 123°", "energy_above_the_lowest_kcal_per_mol": 8.90}